Computed positions (Å), relaxed positions (Å), forces (meV/Å, ±9) and work on the way back, half of force times distance (meV), distorted molecules. Atoms in the order of the SMILES, hydrogens last

Nc1ccc(/C=C\C=C\CF)cc1

25
positions, relaxed positions, forces, work
N 0.424 -2.898 -3.230 0.516 -2.950 -3.273 1179 974 -7253 185
C 0.388 -1.664 -2.580 0.617 -1.787 -2.509 3821 -10147 7510 1328
C 0.593 -0.533 -3.109 0.511 -0.530 -3.109 -2097 8790 -3487 99
C 0.513 0.732 -2.237 0.555 0.621 -2.339 -5 -3642 -8032 612
C 0.621 0.470 -0.979 0.684 0.567 -0.946 -265 10057 3275 533
C 0.663 1.832 -0.098 0.722 1.817 -0.179 798 -2135 -1828 114
C 0.103 1.900 1.129 0.196 2.050 1.040 4354 7212 -2131 838
C -0.543 1.041 1.981 -0.611 1.132 1.820 1813 -5712 -11337 591
C -1.075 1.495 2.953 -1.025 1.394 3.068 -6878 -7756 6638 601
C -1.823 0.579 3.834 -1.908 0.479 3.834 -8491 616 -7393 330
F -1.365 0.169 4.901 -1.277 0.078 5.012 3294 -1746 6004 558
C 0.890 -0.602 -0.356 0.815 -0.697 -0.360 592 -12110 1742 550
C 0.865 -2.010 -1.091 0.782 -1.853 -1.124 -3004 22211 -9852 2031
H 0.754 -3.811 -2.950 0.947 -3.759 -2.858 8 804 1122 73
H 1.011 -2.676 -4.233 0.789 -2.841 -4.235 -2462 -1257 3304 374
H 0.309 -0.368 -4.254 0.392 -0.458 -4.183 1018 -545 2384 151
H 0.360 1.603 -2.892 0.478 1.585 -2.824 218 63 1384 59
H 1.352 2.615 -0.644 1.219 2.646 -0.669 -1934 -1165 1574 91
H 0.323 3.072 1.503 0.350 3.032 1.474 -789 -3125 -275 56
H -0.892 0.145 1.348 -0.924 0.206 1.349 567 579 1981 10
H -0.820 2.262 3.310 -0.723 2.310 3.562 3333 11266 4764 1032
H -2.984 0.991 3.984 -2.837 0.968 4.131 2681 -374 72 207
H -2.123 -0.291 3.113 -2.141 -0.417 3.259 775 824 1296 36
H 0.896 -0.697 0.727 0.983 -0.775 0.705 615 383 -260 15
H 0.914 -2.698 -0.596 0.893 -2.818 -0.647 860 -14067 8799 611

Sum of the work: 11084 meV. Energy above the relaxed shape: 11101 meV

O=[N+]([O-])c1ccc([C@@H]2O[C@@H]2O)cc1

20
positions, relaxed positions, forces, work
O 1.758 -0.668 3.829 1.758 -0.668 3.829 -378 51 -755 0
N 1.603 -1.349 2.826 1.603 -1.349 2.826 -181 -974 -1287 0
O 2.061 -2.471 2.665 2.061 -2.471 2.665 220 -114 333 0
C 0.784 -0.866 1.595 0.808 -0.776 1.732 1637 8941 12024 1246
C 0.283 0.499 1.885 0.283 0.499 1.885 -173 -1790 -2107 0
C -0.466 1.033 0.849 -0.466 1.033 0.849 375 267 1026 0
C -0.680 0.302 -0.323 -0.680 0.302 -0.323 161 -886 -540 0
C -1.451 0.918 -1.430 -1.451 0.918 -1.430 -34 -16 -1 0
O -1.706 0.091 -2.581 -1.706 0.091 -2.581 8 6 2 0
C -0.814 1.178 -2.729 -0.814 1.178 -2.729 38 21 -30 0
O 0.500 0.916 -2.991 0.500 0.916 -2.991 -34 22 -29 0
C -0.147 -0.980 -0.443 -0.147 -0.980 -0.443 -823 809 -957 0
C 0.605 -1.530 0.589 0.605 -1.530 0.589 -934 -5870 -7536 0
H 0.463 1.044 2.798 0.463 1.044 2.798 174 -360 5 0
H -0.886 2.024 0.948 -0.886 2.024 0.948 -32 33 -36 0
H -2.288 1.539 -1.127 -2.288 1.539 -1.127 12 -8 4 0
H -1.168 1.978 -3.365 -1.168 1.978 -3.365 2 -7 15 0
H 0.847 0.324 -2.316 0.847 0.324 -2.316 -8 -20 29 0
H -0.347 -1.552 -1.338 -0.347 -1.552 -1.338 -20 17 -16 0
H 1.024 -2.521 0.521 1.024 -2.521 0.521 -8 -124 -144 0

Sum of the work: 1246 meV. Energy above the relaxed shape: 1131 meV